**Calculated reaction enthalpies from bond strengths (gas phase, 298.15 K, bond dissociation enthalpies in kcal/mol, machine-learned potential, ±0.5 kcal/mol)**

CC(=O)Nc1nnsn1 + hydrogen peroxide (OO) → O=C(O)Nc1nnsn1 + methanol (CO)
Broken: C-C in CC(=O)Nc1nnsn1 90.3, O-O in hydrogen peroxide (OO) 50.1
Formed: C-O in O=C(O)Nc1nnsn1 109.6, C-O in methanol (CO) 91.8
ΔH = 140.4 - 201.4 = -61.0 kcal/mol

Cc1c[nH]c(-c2ccccc2)n1 + chlorine (ClCl) → Cc1c[nH]c(-c2ccccc2Cl)n1 + hydrogen chloride (Cl)
Broken: C-H in Cc1c[nH]c(-c2ccccc2)n1 111.3, Cl-Cl in chlorine (ClCl) 57.8
Formed: C-Cl in Cc1c[nH]c(-c2ccccc2Cl)n1 95.3, H-Cl in hydrogen chloride (Cl) 103.0
ΔH = 169.1 - 198.3 = -29.2 kcal/mol

CC(=O)CC(=O)NCF + hydrogen ([H][H]) → methane (C) + O=CCC(=O)NCF
Broken: C-C in CC(=O)CC(=O)NCF 86.7, H-H in hydrogen ([H][H]) 104.1
Formed: C-H in methane (C) 104.7, C-H in O=CCC(=O)NCF 90.5
ΔH = 190.8 - 195.2 = -4.4 kcal/mol

CC(=O)COCCN + hydrogen bromide (Br) → CC(=O)COCCBr + ammonia (N)
Broken: C-N in CC(=O)COCCN 87.1, Br-H in hydrogen bromide (Br) 87.2
Formed: C-Br in CC(=O)COCCBr 70.2, N-H in ammonia (N) 107.2
ΔH = 174.3 - 177.4 = -3.1 kcal/mol

COc1ccc(N(C)C)nn1 + hydrogen chloride (Cl) → COc1ccc(Cl)nn1 + dimethylamine (CNC)
Broken: C-N in COc1ccc(N(C)C)nn1 95.8, Cl-H in hydrogen chloride (Cl) 103.0
Formed: C-Cl in COc1ccc(Cl)nn1 93.1, N-H in dimethylamine (CNC) 93.8
ΔH = 198.8 - 186.9 = 11.9 kcal/mol

COC(=O)C=CC=CN + hydrogen bromide (Br) → COC(=O)C=CC=CBr + ammonia (N)
Broken: C-N in COC(=O)C=CC=CN 105.6, Br-H in hydrogen bromide (Br) 87.2
Formed: C-Br in COC(=O)C=CC=CBr 81.0, N-H in ammonia (N) 107.2
ΔH = 192.8 - 188.2 = 4.6 kcal/mol